## Computed isomers of C14H21F3O2S (gas phase, 298.15 K, ±0.3 kcal/mol)

isomer: ΔH relative to the lowest isomer listed (kcal/mol)
- C#C[C@@H]1C[C@@](CC)(OC(F)(F)F)[C@@H](CC)C[C@H](O)CS1: 3.2
- C#C[C@@H]1C[C@](CC)(OC(F)(F)F)[C@@H](CC)C[C@@H](O)CS1: 3.0
- C#C[C@@H]1C[C@@](CC)(OC(F)(F)F)[C@@H](CC)C[C@@H](O)CS1: 0.5
- C#C[C@@H]1C[C@@](CC)(OC(F)(F)F)[C@H](CC)C[C@H](O)CS1: 0.0